Conformers, calculated (gas phase, atoms numbered as in the SMILES, hydrogens last, ±0.4 kJ/mol)

CC[P@@](C)c1ccccc1:

conformer: shape | relative energy (kJ/mol)
- 1: C1-C2-P3-C4 -173°; C2-P3-C5-C6 128° | 0.0
- 2: C1-C2-P3-C4 -51°; C2-P3-C5-C6 70° | 2.2
- 3: C1-C2-P3-C4 75°; C2-P3-C5-C6 128° | 2.4

C=C/C=C(/S)C(=O)C(=C)C:

- 1: C1-C2-C3-C4 180°; C3-C4-S5-H15 -146°; C3-C4-C6-O7 118°; C4-C6-C8-C9 -10° | 0.0
- 2: C1-C2-C3-C4 178°; C3-C4-S5-H15 -20°; C3-C4-C6-O7 52°; C4-C6-C8-C9 20° | 7.0
- 3: C1-C2-C3-C4 179°; C3-C4-S5-H15 -148°; C3-C4-C6-O7 123°; C4-C6-C8-C9 159° | 8.1
- 4: C1-C2-C3-C4 40°; C3-C4-S5-H15 151°; C3-C4-C6-O7 -117°; C4-C6-C8-C9 17° | 11.8
- 5: C1-C2-C3-C4 -178°; C3-C4-S5-H15 -8°; C3-C4-C6-O7 -62°; C4-C6-C8-C9 151° | 16.9

CSC[C@@](N)(C#N)c1ccc([N+](=O)[O-])cc1:

- 1: C1-S2-C3-C4 -92°; S2-C3-C4-N5 -57°; C3-C4-N5-H22 57°; C3-C4-C8-C9 84°; C10-C11-N12-O13 1° | 0.0
- 2: C1-S2-C3-C4 -93°; S2-C3-C4-N5 180°; C3-C4-N5-H22 179°; C3-C4-C8-C9 77°; C10-C11-N12-O13 178° | 6.1
- 3: C1-S2-C3-C4 100°; S2-C3-C4-N5 -55°; C3-C4-N5-H22 62°; C3-C4-C8-C9 86°; C10-C11-N12-O13 1° | 6.2
- 4: C1-S2-C3-C4 96°; S2-C3-C4-N5 -179°; C3-C4-N5-H22 -178°; C3-C4-C8-C9 77°; C10-C11-N12-O13 -2° | 6.6

C#CC1CCNCC1:

conformer: shape; relative energy (kJ/mol)
- 1: C2 on C3 axial; 0.0
- 2: C2 on C3 equatorial; 1.7
- 3: C2 on C3 axial; 3.3
- 4: differs in other angles; 25.3
- 5: differs in other angles; 29.0

O=C(/C=C/[SiH3])OCCl:

conformer: shape | relative energy (kJ/mol)
- 1: O1-C2-C3-C4 1°; O1-C2-O6-C7 -3°; C2-O6-C7-Cl8 -85° | 0.0
- 2: O1-C2-C3-C4 -1°; O1-C2-O6-C7 0°; C2-O6-C7-Cl8 179° | 6.5
- 3: O1-C2-C3-C4 179°; O1-C2-O6-C7 0°; C2-O6-C7-Cl8 -180° | 8.2

COCCN(C=O)CCC(=O)O:

- 1: C1-O2-C3-C4 177°; O2-C3-C4-N5 65°; C3-C4-N5-C6 73°; C4-N5-C6-O7 -4°; C4-N5-C8-C9 76°; hydrogen bond O12-H···O2 1.75 Å | 0.0
- 2: C1-O2-C3-C4 -174°; O2-C3-C4-N5 64°; C3-C4-N5-C6 76°; C4-N5-C6-O7 -2°; C4-N5-C8-C9 69° | 2.8
- 3: C1-O2-C3-C4 -178°; O2-C3-C4-N5 69°; C3-C4-N5-C6 108°; C4-N5-C6-O7 -180°; C4-N5-C8-C9 107° | 5.5
- 4: C1-O2-C3-C4 -175°; O2-C3-C4-N5 67°; C3-C4-N5-C6 84°; C4-N5-C6-O7 1°; C4-N5-C8-C9 -76° | 6.5
- 5: C1-O2-C3-C4 175°; O2-C3-C4-N5 -66°; C3-C4-N5-C6 96°; C4-N5-C6-O7 -177°; C4-N5-C8-C9 -107° | 8.4